**Heats of reaction (computed, isolated molecules, 298.15 K, machine-learned potential, ±0.03 eV)**

reaction: type | reaction enthalpy (eV)
CN(c1cnnnc1)C1CNC2C1NCN2Cc1ncncn1 + chlorine (ClCl) -> CN(c1cnnnc1)C1CNC2C1NC(Cl)N2Cc1ncncn1 + hydrogen chloride (Cl): chlorination of a saturated carbon | -1.537
C=CCC=Cc1cccc(C=C)c1 + nitric acid (O[N+](=O)[O-]) -> C=CCC=Cc1cc(C=C)ccc1[N+](=O)[O-] + water (O): nitration of the aromatic ring with nitric acid | -1.187
O=[N+]([O-])c1ccc(C2CC2)o1 + nitric acid (O[N+](=O)[O-]) -> O=[N+]([O-])c1cc(C2CC2)oc1[N+](=O)[O-] + water (O): nitration of the aromatic ring with nitric acid | -0.686
Sc1ccc2ccc(S)nc2c1 + chlorine (ClCl) -> Sc1ccc2cc(Cl)c(S)cc2n1 + hydrogen chloride (Cl): chlorination of the aromatic ring | -1.228
CS(=O)(=O)c1csc(C(F)(F)F)n1 + methane (C) -> Cc1nc(S(C)(=O)=O)cs1 + fluoroform (FC(F)F): exchange of groups with methane | -0.126